**Isomers, computed (gas phase, 298.15 K)**

C10H15F2N5O2 (±0.3 kcal/mol):

isomer	ΔH relative to the lowest isomer listed (kcal/mol)
CO[C@H]1C[C@H](/C=N\O)[C@H](C(F)F)[C@@H]1Cn1cnnn1	3.5
CO[C@H]1C[C@H](/C=N/O)[C@@H](C(F)F)[C@H]1Cn1cnnn1	1.9
CO[C@H]1C[C@@H](/C=N/O)[C@@H](C(F)F)[C@H]1Cn1cnnn1	4.6
CO[C@H]1C[C@H](/C=N\O)[C@H](C(F)F)[C@H]1Cn1cnnn1	0.0

C9H15O3P (±0.2 kcal/mol):

isomer	ΔH relative to the lowest isomer listed (kcal/mol)
C=C(CO/C=C/P(C)C)C(=O)OC	0.0
C=C(CO/C=C\P(C)C)C(=O)OC	3.2

C13H21NS (±0.7 kcal/mol):

isomer	ΔH relative to the lowest isomer listed (kcal/mol)
CN(C)C[C@H](CCS)Cc1ccccc1	17.8
N#C[C@H]1CCC[C@@H](C[C@@H]2CCCCS2)C1	0.0
CCCC(C)(C)[C@H]1CCCc2cnsc21	1.9
CSc1cccc(C(C)(C)C)c1N(C)C	22.5
C(=N/[C@H]1CCC[C@@H]2CS[C@@H]21)/C1CCCC1	30.3

C14H19F2N3O (±0.3 kcal/mol):

isomer	ΔH relative to the lowest isomer listed (kcal/mol)
NN[C@H]1CCCC[C@H]1C(=O)Nc1cccc(C(F)F)c1	0.0
NN[C@H]1CCCC[C@@H]1C(=O)Nc1cccc(C(F)F)c1	0.9

C8H8N6O2 (±0.3 kcal/mol):

isomer	ΔH relative to the lowest isomer listed (kcal/mol)
O/N=C/c1cc(O/C=C\c2nnc[nH]2)n[nH]1	1.0
O/N=C\c1cc(O/C=C\c2nnc[nH]2)n[nH]1	0.0
O/N=C/c1cc(O/C=C/c2nnc[nH]2)n[nH]1	4.2
O/N=C\c1cc(O/C=C/c2nnc[nH]2)n[nH]1	3.2

C7H12FOP (±0.2 kcal/mol):

isomer	ΔH relative to the lowest isomer listed (kcal/mol)
CP(C)/C=C/[C@H](C=O)CF	0.3
CP(C)/C=C\[C@H](C=O)CF	0.0

C10H11BrN2 (±0.6 kcal/mol):

isomer	ΔH relative to the lowest isomer listed (kcal/mol)
CC(C)c1nc2ccc(Br)cc2[nH]1	0.0
CC(C)c1ccc2nc(Br)[nH]c2c1	5.3

C8H12N2 (±0.5 kcal/mol):

isomer	ΔH relative to the lowest isomer listed (kcal/mol)
C=CCC/C(CC#N)=N\C	28.8
CC#CC[C@H](C#N)N(C)C	50.2
NCCCc1ccncc1	0.0
C=CC/C(CCC#N)=N\C	26.3
CC#C[C@H](C#N)CN(C)C	53.8